Spring of single atoms of Cl, Na and O, Na7Cl11O7, computed

Start (Å):
Na 3.33 0.03 0.09
Cl 2.58 2.02 0.39
Cl 0.95 3.17 0.88
Cl -1.12 3.11 1.32
O -2.76 1.85 1.70
Na -3.24 -0.35 2.28
Na -2.49 -2.15 2.52
Cl -0.66 -3.22 3.09
Cl 1.31 -2.96 3.53
O 2.83 -1.44 3.90
O 3.20 0.58 4.49
Cl 2.27 2.46 4.80
O 0.45 3.13 5.30
Na -1.69 2.82 5.74
O -3.06 1.23 6.13
Cl -3.02 -0.76 6.53
O -2.11 -2.57 6.95
Na 0.02 -3.46 7.45
Cl 1.82 -2.51 7.83
Cl 3.10 -0.96 8.24
Na 3.07 1.13 8.71
Cl 1.87 2.75 9.20
Cl -0.24 3.21 9.73
Na -2.20 2.46 10.02
O -3.19 0.64 10.55

Relaxed: Na7Cl11O7
Energy released: 2667 kJ/mol, ±2%

Heated to 2200 K, 1.5 ps at each temperature: Na7Cl7O4, ClO2, ClO and Cl2